Calculated bond dissociation enthalpies (isolated molecules, 298.15 K, some bonds left out, from a machine-learned potential, ±1.9 kJ/mol)

COC(=O)COCC=O:

{"bond": "C-O", "radicals_formed": "[CH3] + [O]C(=O)COCC=O", "bond_dissociation_enthalpy_kj_per_mol": 373}
{"bond": "C-O", "radicals_formed": "C[O] + O=[C]COCC=O", "bond_dissociation_enthalpy_kj_per_mol": 417}
{"bond": "C-C", "radicals_formed": "CO[C]=O + [CH2]OCC=O", "bond_dissociation_enthalpy_kj_per_mol": 369}
{"bond": "C-O", "radicals_formed": "[CH2]C(=O)OC + [O]CC=O", "bond_dissociation_enthalpy_kj_per_mol": 333}
{"bond": "C-O", "radicals_formed": "COC(=O)C[O] + [CH2]C=O", "bond_dissociation_enthalpy_kj_per_mol": 328}
{"bond": "C-C", "radicals_formed": "[CH2]OCC(=O)OC + [CH]=O", "bond_dissociation_enthalpy_kj_per_mol": 332}
{"bond": "C-H", "radicals_formed": "[CH2]OC(=O)COCC=O + [H]", "bond_dissociation_enthalpy_kj_per_mol": 417}
{"bond": "C-H", "radicals_formed": "COC(=O)[CH]OCC=O + [H]", "bond_dissociation_enthalpy_kj_per_mol": 367}
{"bond": "C-H", "radicals_formed": "COC(=O)CO[CH]C=O + [H]", "bond_dissociation_enthalpy_kj_per_mol": 353}
{"bond": "C-H", "radicals_formed": "COC(=O)COC[C]=O + [H]", "bond_dissociation_enthalpy_kj_per_mol": 371}

COc1ccccc1:

{"bond": "C-O", "radicals_formed": "[CH3] + [O]c1ccccc1", "bond_dissociation_enthalpy_kj_per_mol": 272}
{"bond": "C-O", "radicals_formed": "C[O] + [c]1ccccc1", "bond_dissociation_enthalpy_kj_per_mol": 425}
{"bond": "C-H", "radicals_formed": "[CH2]Oc1ccccc1 + [H]", "bond_dissociation_enthalpy_kj_per_mol": 408}
{"bond": "C-H", "radicals_formed": "COc1[c]cccc1 + [H]", "bond_dissociation_enthalpy_kj_per_mol": 471}
{"bond": "C-H", "radicals_formed": "COc1c[c]ccc1 + [H]", "bond_dissociation_enthalpy_kj_per_mol": 470}
{"bond": "C-H", "radicals_formed": "COc1cc[c]cc1 + [H]", "bond_dissociation_enthalpy_kj_per_mol": 476}

CSC(CO)=NO:

{"bond": "C-S", "radicals_formed": "[CH3] + OCC([S])=NO", "bond_dissociation_enthalpy_kj_per_mol": 290}
{"bond": "C-S", "radicals_formed": "C[S] + OC[C]=NO", "bond_dissociation_enthalpy_kj_per_mol": 343}
{"bond": "C-C", "radicals_formed": "CS[C]=NO + [CH2]O", "bond_dissociation_enthalpy_kj_per_mol": 383}
{"bond": "C-O", "radicals_formed": "[CH2]C(=NO)SC + [OH]", "bond_dissociation_enthalpy_kj_per_mol": 350}
{"bond": "N-O", "radicals_formed": "CSC(=[N])CO + [OH]", "bond_dissociation_enthalpy_kj_per_mol": 255}
{"bond": "C-H", "radicals_formed": "[CH2]SC(CO)=NO + [H]", "bond_dissociation_enthalpy_kj_per_mol": 400}
{"bond": "C-H", "radicals_formed": "CSC([CH]O)=NO + [H]", "bond_dissociation_enthalpy_kj_per_mol": 341}
{"bond": "O-H", "radicals_formed": "CSC(C[O])=NO + [H]", "bond_dissociation_enthalpy_kj_per_mol": 444}
{"bond": "O-H", "radicals_formed": "CSC(CO)=N[O] + [H]", "bond_dissociation_enthalpy_kj_per_mol": 360}

CCCCOO:

{"bond": "C-C", "radicals_formed": "[CH3] + [CH2]CCOO", "bond_dissociation_enthalpy_kj_per_mol": 374}
{"bond": "C-C", "radicals_formed": "[CH2]C + [CH2]COO", "bond_dissociation_enthalpy_kj_per_mol": 374}
{"bond": "C-O", "radicals_formed": "[CH2]CCC + [O]O", "bond_dissociation_enthalpy_kj_per_mol": 294}
{"bond": "O-O", "radicals_formed": "CCCC[O] + [OH]", "bond_dissociation_enthalpy_kj_per_mol": 184}
{"bond": "C-H", "radicals_formed": "[CH2]CCCOO + [H]", "bond_dissociation_enthalpy_kj_per_mol": 425}
{"bond": "C-H", "radicals_formed": "C[CH]CCOO + [H]", "bond_dissociation_enthalpy_kj_per_mol": 413}
{"bond": "C-H", "radicals_formed": "CC[CH]COO + [H]", "bond_dissociation_enthalpy_kj_per_mol": 417}
{"bond": "O-H", "radicals_formed": "CCCCO[O] + [H]", "bond_dissociation_enthalpy_kj_per_mol": 355}

Sc1ccc(S)o1:

{"bond": "C-S", "radicals_formed": "[SH] + Sc1cc[c]o1", "bond_dissociation_enthalpy_kj_per_mol": 394}
{"bond": "S-H", "radicals_formed": "[S]c1ccc(S)o1 + [H]", "bond_dissociation_enthalpy_kj_per_mol": 298}
{"bond": "C-H", "radicals_formed": "Sc1[c]cc(S)o1 + [H]", "bond_dissociation_enthalpy_kj_per_mol": 502}

C#CNC(N)C(=O)O:

{"bond": "C-N", "radicals_formed": "[C]#C + [NH]C(N)C(=O)O", "bond_dissociation_enthalpy_kj_per_mol": 495}
{"bond": "C-N", "radicals_formed": "C#C[NH] + N[CH]C(=O)O", "bond_dissociation_enthalpy_kj_per_mol": 222}
{"bond": "C-N", "radicals_formed": "C#CN[CH]C(=O)O + [NH2]", "bond_dissociation_enthalpy_kj_per_mol": 301}
{"bond": "C-C", "radicals_formed": "C#CN[CH]N + O=[C]O", "bond_dissociation_enthalpy_kj_per_mol": 363}
{"bond": "C-O", "radicals_formed": "C#CNC(N)[C]=O + [OH]", "bond_dissociation_enthalpy_kj_per_mol": 467}
{"bond": "C-H", "radicals_formed": "[C]#CNC(N)C(=O)O + [H]", "bond_dissociation_enthalpy_kj_per_mol": 491}
{"bond": "N-H", "radicals_formed": "C#C[N]C(N)C(=O)O + [H]", "bond_dissociation_enthalpy_kj_per_mol": 370}
{"bond": "C-H", "radicals_formed": "C#CN[C](N)C(=O)O + [H]", "bond_dissociation_enthalpy_kj_per_mol": 322}
{"bond": "N-H", "radicals_formed": "C#CNC([NH])C(=O)O + [H]", "bond_dissociation_enthalpy_kj_per_mol": 435}

CNCN(C)C:

{"bond": "C-N", "radicals_formed": "[CH3] + CN(C)C[NH]", "bond_dissociation_enthalpy_kj_per_mol": 342}
{"bond": "C-N", "radicals_formed": "C[NH] + [CH2]N(C)C", "bond_dissociation_enthalpy_kj_per_mol": 321}
{"bond": "C-N", "radicals_formed": "[CH2]NC + C[N]C", "bond_dissociation_enthalpy_kj_per_mol": 310}
{"bond": "C-N", "radicals_formed": "C[N]CNC + [CH3]", "bond_dissociation_enthalpy_kj_per_mol": 327}
{"bond": "C-H", "radicals_formed": "[CH2]NCN(C)C + [H]", "bond_dissociation_enthalpy_kj_per_mol": 387}
{"bond": "N-H", "radicals_formed": "C[N]CN(C)C + [H]", "bond_dissociation_enthalpy_kj_per_mol": 395}
{"bond": "C-H", "radicals_formed": "CN[CH]N(C)C + [H]", "bond_dissociation_enthalpy_kj_per_mol": 383}
{"bond": "C-H", "radicals_formed": "[CH2]N(C)CNC + [H]", "bond_dissociation_enthalpy_kj_per_mol": 386}

c1onc2c1CCCC2:

{"bond": "C-H", "radicals_formed": "[c]1onc2c1CCCC2 + [H]", "bond_dissociation_enthalpy_kj_per_mol": 494}
{"bond": "C-H", "radicals_formed": "[CH]1CCCc2nocc21 + [H]", "bond_dissociation_enthalpy_kj_per_mol": 369}
{"bond": "C-H", "radicals_formed": "[CH]1CCc2nocc2C1 + [H]", "bond_dissociation_enthalpy_kj_per_mol": 415}
{"bond": "C-H", "radicals_formed": "[CH]1CCc2conc2C1 + [H]", "bond_dissociation_enthalpy_kj_per_mol": 415}
{"bond": "C-H", "radicals_formed": "[CH]1CCCc2conc21 + [H]", "bond_dissociation_enthalpy_kj_per_mol": 375}